## Tautomers, computed (isolated molecules, 298.15 K, machine-learned potential, ±3 kJ/mol)

tautomer A,tautomer B,ΔH (A to B) (kJ/mol),ΔG (A to B) (kJ/mol),B at equilibrium (%)
CC(=O)OC1=CC(=O)CC(CN)=C1,CC(=O)Oc1cc(O)cc(CN)c1,-66,-64,>99
C=C(O)Oc1cc(O)cc(CN)c1,CC(=O)Oc1cc(O)cc(CN)c1,-102,-104,>99
C=C(O)OC1=CC(=O)CC(CN)=C1,CC(=O)Oc1cc(O)cc(CN)c1,-163,-163,>99
CC(=O)OC1=CC(=S)C=C(C2CC2)C1,CC(=O)Oc1cc(S)cc(C2CC2)c1,-78,-79,>99
C=C(O)OC1=CC(C2CC2)=CC(=S)C1,CC(=O)Oc1cc(S)cc(C2CC2)c1,-196,-201,>99
CC(=O)OC1=CC(C2CC2)=CC(=S)C1,CC(=O)Oc1cc(S)cc(C2CC2)c1,-89,-91,>99
CC(=O)OC1=CC(=S)CC(C2CC2)=C1,CC(=O)Oc1cc(S)cc(C2CC2)c1,-96,-97,>99
C=C(O)OC1=CC(=S)CC(S)=C1,CC(=O)Oc1cc(S)cc(S)c1,-187,-189,>99
CC(=O)OC1=CC(=S)C=C(S)C1,CC(=O)Oc1cc(S)cc(S)c1,-72,-76,>99
CC(=O)OC1=CC(S)=CC(=S)C1,CC(=O)Oc1cc(S)cc(S)c1,-86,-89,>99
CC(=O)OC1=CC(=S)CC(S)=C1,CC(=O)Oc1cc(S)cc(S)c1,-91,-91,>99
C=C(O)Oc1cc([N+](=O)[O-])cc(C(C)(C)C)c1,CC(=O)Oc1cc([N+](=O)[O-])cc(C(C)(C)C)c1,-104,-106,>99
C=C(O)Oc1cc([N+](=O)[O-])cc(C(F)(F)F)c1,CC(=O)Oc1cc([N+](=O)[O-])cc(C(F)(F)F)c1,-104,-106,>99
C=C(O)c1cc(C#N)cc(C2CC2)c1,CC(=O)c1cc(C#N)cc(C2CC2)c1,-50,-51,>99
C=C(O)c1cc(C#N)cc([N+](=O)[O-])c1,CC(=O)c1cc(C#N)cc([N+](=O)[O-])c1,-44,-46,>99
C=C(O)c1cc(C(=O)O)cc(C2CC2)c1,CC(=O)c1cc(C(=O)O)cc(C2CC2)c1,-51,-53,>99
C=C(O)c1cc(C(=C)O)cc(C2CC2)c1,CC(=O)c1cc(C(C)=O)cc(C2CC2)c1,-105,-108,>99
C=C(O)c1cc(C(C)=O)cc(C2CC2)c1,CC(=O)c1cc(C(C)=O)cc(C2CC2)c1,-52,-54,>99
C=C(O)c1cc(C(C)C)cc(C(C)(C)C)c1,CC(=O)c1cc(C(C)C)cc(C(C)(C)C)c1,-53,-55,>99
C=C(O)c1cc(C=O)cc(CN)c1,CC(=O)c1cc(C=O)cc(CN)c1,-51,-53,>99
C=C(O)c1cc(CO)cc(C(N)=O)c1,CC(=O)c1cc(CO)cc(C(N)=O)c1,-51,-53,>99
CC(=O)c1cc(CO)cc(C(=N)O)c1,CC(=O)c1cc(CO)cc(C(N)=O)c1,-50,-52,>99
C=C(O)c1cc(CO)cc(C(=N)O)c1,CC(=O)c1cc(CO)cc(C(N)=O)c1,-100,-104,>99